## Enthalpies of homolysis (calculated, gas phase, 298.15 K, some bonds left out, machine-learned potential, ±0.5 kcal/mol)

### CSCC=CCOO

bond: radicals formed | enthalpy of homolysis (kcal/mol)
O-O: CSCC=CC[O] + hydroxyl radical, [OH] | 44.8
C-O: [CH2]C=CCSC + [O]O | 55.1
C-S: C[S] + [CH2]C=CCOO | 59.5
C-S: methyl radical, [CH3] + OOCC=CC[S] | 75.3
C-H: CS[CH]C=CCOO + hydrogen atom, [H] | 83.4
O-H: CSCC=CCO[O] + hydrogen atom, [H] | 85.6
C-H: [CH2]SCC=CCOO + hydrogen atom, [H] | 93.5
C-C: [CH2]SC + [CH]=CCOO | 95.2
C-H: CSC[C]=CCOO + hydrogen atom, [H] | 107.9
C-H: CSCC=[C]COO + hydrogen atom, [H] | 108.6

### CSCC=CCS

C-S: C[S] + [CH2]C=CCS | 59.3
C-S: [CH2]C=CCSC + sulfanyl radical, [SH] | 60.4
C-S: methyl radical, [CH3] + [S]CC=CCS | 75.0
C-H: CS[CH]C=CCS + hydrogen atom, [H] | 82.5
C-H: CSCC=C[CH]S + hydrogen atom, [H] | 82.7
S-H: CSCC=CC[S] + hydrogen atom, [H] | 87.5
C-H: [CH2]SCC=CCS + hydrogen atom, [H] | 93.9
C-C: [CH2]SC + [CH]=CCS | 95.0
C-C: [CH]=CCSC + [CH2]S | 95.7
C-H: CSC[C]=CCS + hydrogen atom, [H] | 109.9
C-H: CSCC=[C]CS + hydrogen atom, [H] | 110.2

### CSCC=CCS(C)(=O)=O

C-S: [CH2]C=CCSC + C[S](=O)=O | 58.8
C-S: C[S] + [CH2]C=CCS(C)(=O)=O | 59.8
C-S: CSCC=CC[S](=O)=O + methyl radical, [CH3] | 72.6
C-S: methyl radical, [CH3] + CS(=O)(=O)CC=CC[S] | 75.5
C-H: CS[CH]C=CCS(C)(=O)=O + hydrogen atom, [H] | 82.3
C-H: CSCC=C[CH]S(C)(=O)=O + hydrogen atom, [H] | 87.8
C-H: [CH2]SCC=CCS(C)(=O)=O + hydrogen atom, [H] | 95.2
C-C: [CH2]SC + [CH]=CCS(C)(=O)=O | 95.8
C-H: [CH2]S(=O)(=O)CC=CCSC + hydrogen atom, [H] | 104.9
C-C: [CH]=CCSC + [CH2]S(C)(=O)=O | 106.0
C-H: CSC[C]=CCS(C)(=O)=O + hydrogen atom, [H] | 109.5
C-H: CSCC=[C]CS(C)(=O)=O + hydrogen atom, [H] | 110.9

### CSCC=CCSC

C-S: C[S] + [CH2]C=CCSC | 59.6
C-S: methyl radical, [CH3] + CSCC=CC[S] | 74.9
C-H: CS[CH]C=CCSC + hydrogen atom, [H] | 82.7
C-H: [CH2]SCC=CCSC + hydrogen atom, [H] | 93.7
C-C: [CH2]SC + [CH]=CCSC | 95.1
C-H: CSC[C]=CCSC + hydrogen atom, [H] | 109.7